Conformers, calculated (gas phase, atoms numbered as in the SMILES, hydrogens last, from a machine-learned potential, ±0.4 kJ/mol)

**N[C@@H]1CCCCO[C@@H]1N[C@@H]1C[C@H]2CCN[C@H]2C1**

conformer,shape,relative energy (kJ/mol)
1,H18-N1-C2-C3 63°; O7-C8-N9-C10 57°; C8-N9-C10-C11 -87°,0.0
2,H18-N1-C2-C3 -154°; O7-C8-N9-C10 63°; C8-N9-C10-C11 -85°,3.3
3,H18-N1-C2-C3 -159°; O7-C8-N9-C10 73°; C8-N9-C10-C11 -71°,5.8
4,H18-N1-C2-C3 80°; O7-C8-N9-C10 68°; C8-N9-C10-C11 -172°,6.1
5,H18-N1-C2-C3 176°; O7-C8-N9-C10 67°; C8-N9-C10-C11 -177°,7.6

**N[C@@H]1CCCCO[C@@H]1N[C@H]1C[C@H]2CCN[C@@H]2C1**

conformer,shape,relative energy (kJ/mol)
1,H18-N1-C2-C3 56°; O7-C8-N9-C10 88°; C8-N9-C10-C11 164°; hydrogen bond N9-H···N1 2.13 Å,0.0
2,H18-N1-C2-C3 166°; O7-C8-N9-C10 60°; C8-N9-C10-C11 151°,5.2
3,H18-N1-C2-C3 -76°; O7-C8-N9-C10 58°; C8-N9-C10-C11 60°,5.4
4,H18-N1-C2-C3 -41°; O7-C8-N9-C10 57°; C8-N9-C10-C11 68°,9.2
5,H18-N1-C2-C3 87°; O7-C8-N9-C10 84°; C8-N9-C10-C11 -71°,11.3

**NC[C@@H](Cc1ccco1)Oc1ccccc1**

conformer,shape,relative energy (kJ/mol)
1,H17-N1-C2-C3 63°; N1-C2-C3-C4 175°; C2-C3-C4-C5 -75°; C3-C4-C5-C6 111°; C2-C3-O10-C11 160°,0.0
2,H17-N1-C2-C3 54°; N1-C2-C3-C4 -180°; C2-C3-C4-C5 -176°; C3-C4-C5-C6 -100°; C2-C3-O10-C11 139°,1.4
3,H17-N1-C2-C3 66°; N1-C2-C3-C4 178°; C2-C3-C4-C5 178°; C3-C4-C5-C6 -120°; C2-C3-O10-C11 131°,2.7
4,H17-N1-C2-C3 180°; N1-C2-C3-C4 173°; C2-C3-C4-C5 54°; C3-C4-C5-C6 86°; C2-C3-O10-C11 166°,3.7
5,H17-N1-C2-C3 -62°; N1-C2-C3-C4 176°; C2-C3-C4-C5 54°; C3-C4-C5-C6 86°; C2-C3-O10-C11 163°,4.8

**C1CCC(NC[C@@H]2CCNCO[C@@H]3OCCC[C@H]23)C1**

conformer,shape,relative energy (kJ/mol)
1,C3-C4-N5-C6 -71°; C4-N5-C6-C7 179°; N5-C6-C7-C8 -66°; O12 on C13 axial; C7 on C18 equatorial,0.0
2,C3-C4-N5-C6 -60°; C4-N5-C6-C7 -178°; N5-C6-C7-C8 179°; O12 on C13 axial; C7 on C18 equatorial,2.9
3,C3-C4-N5-C6 -90°; C4-N5-C6-C7 83°; N5-C6-C7-C8 175°; O12 on C13 axial; C7 on C18 equatorial,3.9
4,C3-C4-N5-C6 -173°; C4-N5-C6-C7 173°; N5-C6-C7-C8 -72°; O12 on C13 axial; C7 on C18 equatorial,4.6
5,C3-C4-N5-C6 -80°; C4-N5-C6-C7 84°; N5-C6-C7-C8 178°; O12 on C13 axial; C7 on C18 equatorial,5.5